Conformers, computed (isolated molecules, atoms numbered as in the SMILES, hydrogens last, machine-learned potential, ±0.004 eV):

N#Cc1ccc([C@H](O)/C=C/C(=O)CO)cc1

conformer	shape	relative energy (eV)
1	C5-C6-C7-O8 -128°; C6-C7-O8-H20 55°; C6-C7-C9-C10 121°; C9-C10-C11-O12 2°; C10-C11-C13-O14 -180°; hydrogen bond O14-H···O12 2.02 Å	0.000
2	C5-C6-C7-O8 -133°; C6-C7-O8-H20 57°; C6-C7-C9-C10 119°; C9-C10-C11-O12 177°; C10-C11-C13-O14 180°; hydrogen bond O14-H···O12 1.99 Å	0.028
3	C5-C6-C7-O8 -168°; C6-C7-O8-H20 -175°; C6-C7-C9-C10 -118°; C9-C10-C11-O12 -1°; C10-C11-C13-O14 -180°; hydrogen bond O14-H···O12 2.03 Å	0.040
4	C5-C6-C7-O8 35°; C6-C7-O8-H20 58°; C6-C7-C9-C10 -108°; C9-C10-C11-O12 -179°; C10-C11-C13-O14 -179°; hydrogen bond O14-H···O12 2.00 Å	0.052
5	C5-C6-C7-O8 -140°; C6-C7-O8-H20 61°; C6-C7-C9-C10 -12°; C9-C10-C11-O12 -178°; C10-C11-C13-O14 -179°; hydrogen bond O14-H···O12 1.99 Å	0.054

N#Cc1ccc([C@H](O)/C=C\C(=O)CO)cc1

conformer	shape	relative energy (eV)
1	C5-C6-C7-O8 8°; C6-C7-O8-H20 166°; C6-C7-C9-C10 -165°; C9-C10-C11-O12 -19°; C10-C11-C13-O14 -179°; hydrogen bond O8-H···O12 2.01 Å; hydrogen bond O14-H···O12 2.04 Å	0.000
2	C5-C6-C7-O8 36°; C6-C7-O8-H20 63°; C6-C7-C9-C10 -97°; C9-C10-C11-O12 15°; C10-C11-C13-O14 180°; hydrogen bond O14-H···O12 2.02 Å	0.017
3	C5-C6-C7-O8 38°; C6-C7-O8-H20 63°; C6-C7-C9-C10 -95°; C9-C10-C11-O12 11°; C10-C11-C13-O14 179°; hydrogen bond O14-H···O12 2.02 Å	0.017
4	C5-C6-C7-O8 -156°; C6-C7-O8-H20 173°; C6-C7-C9-C10 -104°; C9-C10-C11-O12 15°; C10-C11-C13-O14 179°; hydrogen bond O14-H···O12 2.02 Å	0.034
5	C5-C6-C7-O8 -2°; C6-C7-O8-H20 -67°; C6-C7-C9-C10 75°; C9-C10-C11-O12 12°; C10-C11-C13-O14 180°; hydrogen bond O8-H···O12 1.82 Å; hydrogen bond O14-H···O12 2.03 Å	0.063

CN[C@]12CCC[C@@H]([C@H](O)c3ccc(/C=N\O)cc3)[C@H]1NCC2

conformer	shape	relative energy (eV)
1	C1-N2-C3-C4 -66°; C6-C7-C8-O9 62°; C7-C8-O9-H35 53°; C7-C8-C10-C11 -69°; C12-C13-C14-N15 1°; N2 on C3 axial; C22 on C3 equatorial; C8 on C7 equatorial; N20 on C19 axial; hydrogen bond O9-H···N20 1.96 Å	0.000
2	C1-N2-C3-C4 -67°; C6-C7-C8-O9 63°; C7-C8-O9-H35 52°; C7-C8-C10-C11 -66°; C12-C13-C14-N15 -179°; N2 on C3 axial; C22 on C3 equatorial; C8 on C7 equatorial; N20 on C19 axial; hydrogen bond O9-H···N20 1.96 Å	0.009
3	C1-N2-C3-C4 -62°; C6-C7-C8-O9 54°; C7-C8-O9-H35 35°; C7-C8-C10-C11 -71°; C12-C13-C14-N15 -1°; N2 on C3 axial; C22 on C3 equatorial; C8 on C7 equatorial; N20 on C19 axial; hydrogen bond O9-H···N20 1.96 Å	0.045
4	C1-N2-C3-C4 -68°; C6-C7-C8-O9 -57°; C7-C8-O9-H35 -176°; C7-C8-C10-C11 76°; C12-C13-C14-N15 178°; N2 on C3 axial; C22 on C3 equatorial; C8 on C7 equatorial; N20 on C19 axial	0.089

C#CC/C(CCN)=N/C

conformer	shape	relative energy (eV)
1	C2-C3-C4-C5 -54°; C3-C4-C5-C6 -70°; C4-C5-C6-N7 -61°; C5-C6-N7-H17 -178°	0.000
2	C2-C3-C4-C5 53°; C3-C4-C5-C6 44°; C4-C5-C6-N7 56°; C5-C6-N7-H17 -178°	0.005
3	C2-C3-C4-C5 59°; C3-C4-C5-C6 84°; C4-C5-C6-N7 -178°; C5-C6-N7-H17 59°	0.036
4	C2-C3-C4-C5 -58°; C3-C4-C5-C6 -84°; C4-C5-C6-N7 180°; C5-C6-N7-H17 -65°	0.036